Computed heats of reaction (isolated molecules, 298.15 K, ±0.03 eV)

reaction	reaction enthalpy (eV)	Gibbs energy of reaction (eV)
C[Si](C)(C)C1NC(=O)C1([SiH3])Cl + hydrogen chloride, Cl → C[Si](C)(C)C1NC(=O)C1[SiH3] + chlorine, ClCl	1.137	1.101
C[Si](C)(CCl)C1NC(=O)C1[SiH3] + hydrogen chloride, Cl → C[Si](C)(C)C1NC(=O)C1[SiH3] + chlorine, ClCl	1.104	1.063